# Bond lengths and angles (computed, gas phase, atoms numbered as in the SMILES, hydrogens last)

## COC(=O)/C=C/C(=O)OCC(C)=O

| bond | length (Å) |
| --- | --- |
| C1-O2 | 1.432 |
| O2-C3 | 1.340 |
| C3=O4 | 1.205 |
| C3-C5 | 1.482 |
| C5=C6 | 1.333 |
| C6-C7 | 1.479 |
| C7=O8 | 1.204 |
| C7-O9 | 1.348 |
| O9-C10 | 1.415 |
| C10-C11 | 1.521 |
| C11-C12 | 1.503 |
| C11=O13 | 1.205 |

| angle | value (degrees) |
| --- | --- |
| C1-O2-C3 | 114.3 |
| O2-C3-O4 | 124.0 |
| O2-C3-C5 | 110.7 |
| O4-C3-C5 | 125.3 |
| C3-C5-C6 | 120.2 |
| C5-C6-C7 | 120.1 |
| C6-C7-O8 | 125.7 |
| C6-C7-O9 | 110.6 |
| O8-C7-O9 | 123.6 |
| C7-O9-C10 | 113.8 |
| O9-C10-C11 | 111.9 |
| C10-C11-C12 | 114.9 |
| C10-C11-O13 | 121.5 |
| C12-C11-O13 | 123.6 |

## COC(=O)/C=C\C(=O)OCC(C)=O

| bond | length (Å) |
| --- | --- |
| C1-O2 | 1.432 |
| O2-C3 | 1.341 |
| C3=O4 | 1.206 |
| C3-C5 | 1.479 |
| C5=C6 | 1.333 |
| C6-C7 | 1.491 |
| C7=O8 | 1.202 |
| C7-O9 | 1.341 |
| O9-C10 | 1.417 |
| C10-C11 | 1.520 |
| C11-C12 | 1.503 |
| C11=O13 | 1.206 |

| angle | value (degrees) |
| --- | --- |
| C1-O2-C3 | 114.3 |
| O2-C3-O4 | 123.9 |
| O2-C3-C5 | 110.8 |
| O4-C3-C5 | 125.3 |
| C3-C5-C6 | 121.7 |
| C5-C6-C7 | 124.5 |
| C6-C7-O8 | 123.7 |
| C6-C7-O9 | 111.7 |
| O8-C7-O9 | 124.5 |
| C7-O9-C10 | 113.2 |
| O9-C10-C11 | 112.1 |
| C10-C11-C12 | 115.0 |
| C10-C11-O13 | 121.6 |
| C12-C11-O13 | 123.4 |

## COC(=O)/C=C/C(=O)OCCl

| bond | length (Å) |
| --- | --- |
| C1-O2 | 1.433 |
| O2-C3 | 1.339 |
| C3=O4 | 1.205 |
| C3-C5 | 1.483 |
| C5=C6 | 1.333 |
| C6-C7 | 1.478 |
| C7=O8 | 1.200 |
| C7-O9 | 1.360 |
| O9-C10 | 1.405 |
| C10-Cl11 | 1.775 |

| angle | value (degrees) |
| --- | --- |
| C1-O2-C3 | 114.3 |
| O2-C3-O4 | 124.2 |
| O2-C3-C5 | 110.7 |
| O4-C3-C5 | 125.1 |
| C3-C5-C6 | 120.0 |
| C5-C6-C7 | 120.1 |
| C6-C7-O8 | 126.1 |
| C6-C7-O9 | 110.1 |
| O8-C7-O9 | 123.8 |
| C7-O9-C10 | 115.2 |
| O9-C10-Cl11 | 111.0 |

## COC(=O)/C=C\C(=O)OCCl

| bond | length (Å) |
| --- | --- |
| C1-O2 | 1.433 |
| O2-C3 | 1.339 |
| C3=O4 | 1.207 |
| C3-C5 | 1.480 |
| C5=C6 | 1.332 |
| C6-C7 | 1.492 |
| C7=O8 | 1.197 |
| C7-O9 | 1.353 |
| O9-C10 | 1.405 |
| C10-Cl11 | 1.777 |

| angle | value (degrees) |
| --- | --- |
| C1-O2-C3 | 114.3 |
| O2-C3-O4 | 124.1 |
| O2-C3-C5 | 110.9 |
| O4-C3-C5 | 125.0 |
| C3-C5-C6 | 121.5 |
| C5-C6-C7 | 124.3 |
| C6-C7-O8 | 124.1 |
| C6-C7-O9 | 111.1 |
| O8-C7-O9 | 124.7 |
| C7-O9-C10 | 115.0 |
| O9-C10-Cl11 | 111.2 |

## COC(=O)/C=C/C(=O)OCO

| bond | length (Å) |
| --- | --- |
| C1-O2 | 1.433 |
| O2-C3 | 1.339 |
| C3=O4 | 1.205 |
| C3-C5 | 1.483 |
| C5=C6 | 1.333 |
| C6-C7 | 1.479 |
| C7=O8 | 1.210 |
| C7-O9 | 1.338 |
| O9-C10 | 1.442 |
| C10-O11 | 1.378 |

| angle | value (degrees) |
| --- | --- |
| C1-O2-C3 | 114.2 |
| O2-C3-O4 | 124.1 |
| O2-C3-C5 | 110.8 |
| O4-C3-C5 | 125.2 |
| C3-C5-C6 | 120.1 |
| C5-C6-C7 | 120.3 |
| C6-C7-O8 | 125.0 |
| C6-C7-O9 | 111.4 |
| O8-C7-O9 | 123.6 |
| C7-O9-C10 | 113.7 |
| O9-C10-O11 | 112.2 |

## COC(=O)/C=C\C(=O)OCO

| bond | length (Å) |
| --- | --- |
| C1-O2 | 1.433 |
| O2-C3 | 1.339 |
| C3=O4 | 1.207 |
| C3-C5 | 1.480 |
| C5=C6 | 1.333 |
| C6-C7 | 1.493 |
| C7=O8 | 1.207 |
| C7-O9 | 1.332 |
| O9-C10 | 1.443 |
| C10-O11 | 1.379 |

| angle | value (degrees) |
| --- | --- |
| C1-O2-C3 | 114.3 |
| O2-C3-O4 | 124.0 |
| O2-C3-C5 | 110.9 |
| O4-C3-C5 | 125.2 |
| C3-C5-C6 | 121.5 |
| C5-C6-C7 | 124.0 |
| C6-C7-O8 | 122.9 |
| C6-C7-O9 | 112.4 |
| O8-C7-O9 | 124.6 |
| C7-O9-C10 | 113.3 |
| O9-C10-O11 | 112.5 |